# Enthalpies of isomers, computed (isolated molecules, 298.15 K)

## C14H27N3S (±1.2 kJ/mol)

isomer                               relative enthalpy (kJ/mol)
C1CCCC(CN[C@@]23NCC[C@@H]2CSN3)CCC1  0.0
C1CCCC(CN[C@@]23NCC[C@H]2CSN3)CCC1   42.6

## C15H31F2N2O3PS (±1.4 kJ/mol)

isomer                                                         relative enthalpy (kJ/mol)
CP(C)[C@@H](OCN)[C@H]1CC[C@@H](CCO)[C@@](CO)(C(F)F)S[C@@H]1CN  0.0
CP(C)[C@@H](OCN)[C@@H]1CC[C@@H](CCO)[C@@](CO)(C(F)F)S[C@H]1CN  3.8
CP(C)[C@@H](OCN)[C@@H]1CC[C@H](CCO)[C@](CO)(C(F)F)S[C@@H]1CN   9.3
CP(C)[C@@H](OCN)[C@@H]1CC[C@H](CCO)[C@@](CO)(C(F)F)S[C@@H]1CN  16.2

## C7H13FN2O2 (±2 kJ/mol)

isomer                        relative enthalpy (kJ/mol)
CN[C@@H]1CCN(C(=O)O)C[C@H]1F  0.0
CC(=O)NCC(=O)N(C)CCF          2.4
CC(=O)C[C@@H](N)C(=O)NCCF     12.4
CO/C(CCF)=N/CNC(C)=O          77.0

## C10H17N5 (±3 kJ/mol)

isomer                                 relative enthalpy (kJ/mol)
CN[C@@H]1c2nn[nH]c2C[C@@H]2CCC[C@]21N  0.0
C1CC[C@@]2(Cc3nn[nH]n3)CNC[C@H]2C1     27.3
c1nnncc1NC[C@@H]1CCCNCC1               147.2